**Calculated conformers (isolated molecules, atoms numbered as in the SMILES, hydrogens last, machine-learned potential, ±0.1 kcal/mol)**

**Cc1cccc(O)c1P(C)C**

{"conformer": "1", "shape": "C5-C6-O7-H18 -176°; C6-C8-P9-C10 115°", "relative_energy_kcal_per_mol": 0.00}
{"conformer": "2", "shape": "C5-C6-O7-H18 0°; C6-C8-P9-C10 -52°", "relative_energy_kcal_per_mol": 1.29}
{"conformer": "3", "shape": "C5-C6-O7-H18 -2°; C6-C8-P9-C10 108°", "relative_energy_kcal_per_mol": 5.93}

**C1CC[C@@H]2Cc3nsnc3NC[C@@H]2OC1**

{"conformer": "1", "shape": "differs in other angles", "relative_energy_kcal_per_mol": 0.00}
{"conformer": "2", "shape": "differs in other angles", "relative_energy_kcal_per_mol": 1.05}
{"conformer": "3", "shape": "differs in other angles", "relative_energy_kcal_per_mol": 1.43}
{"conformer": "4", "shape": "differs in other angles", "relative_energy_kcal_per_mol": 2.29}
{"conformer": "5", "shape": "differs in other angles", "relative_energy_kcal_per_mol": 4.63}

**C1CC[C@@H]2Cc3nsnc3NC[C@H]2OC1**

{"conformer": "1", "shape": "differs in other angles", "relative_energy_kcal_per_mol": 0.00}
{"conformer": "2", "shape": "differs in other angles", "relative_energy_kcal_per_mol": 3.08}
{"conformer": "3", "shape": "differs in other angles", "relative_energy_kcal_per_mol": 3.09}
{"conformer": "4", "shape": "differs in other angles", "relative_energy_kcal_per_mol": 5.58}

**FC(F)(F)[C@@H]1CSCS1**

{"conformer": "1", "shape": "F1-C2-C5-C6 -180°", "relative_energy_kcal_per_mol": 0.00}
{"conformer": "2", "shape": "F1-C2-C5-C6 -176°", "relative_energy_kcal_per_mol": 0.44}

14
FC(F)(F)[C@@H]1CSCS1 conformer 1, 0.00 kcal/mol
F 1.182 1.082 -2.331
C 1.174 0.115 -1.410
F 0.606 -0.960 -1.956
F 2.454 -0.200 -1.153
C 0.488 0.564 -0.137
C 0.497 -0.553 0.907
S -0.804 -0.226 2.104
C -2.001 0.054 0.796
S -1.223 1.093 -0.472
H 1.044 1.428 0.225
H 1.449 -0.589 1.430
H 0.319 -1.515 0.428
H -2.852 0.596 1.202
H -2.332 -0.889 0.367

14
FC(F)(F)[C@@H]1CSCS1 conformer 2, 0.44 kcal/mol
F -1.223 2.070 1.092
C -0.292 1.557 0.289
F 0.713 2.444 0.232
F -0.814 1.473 -0.936
C 0.213 0.223 0.812
C 1.347 -0.359 -0.028
S 0.688 -1.383 -1.379
C -1.022 -1.496 -0.782
S -1.085 -1.016 0.953
H 0.566 0.423 1.824
H 1.956 0.431 -0.462
H 1.970 -0.980 0.609
H -1.664 -0.858 -1.380
H -1.354 -2.529 -0.845

**C#CCN[C@@H](C(=O)O)[Si](C)(C)C**

{"conformer": "1", "shape": "C2-C3-N4-C5 64°; C3-N4-C5-C6 88°; N4-C5-C6-O7 -165°; C5-C6-O8-H18 -3°; N4-C5-Si9-C10 166°; hydrogen bond O8-H···N4 1.93 Å", "relative_energy_kcal_per_mol": 0.00}
{"conformer": "2", "shape": "C2-C3-N4-C5 67°; C3-N4-C5-C6 68°; N4-C5-C6-O7 24°; C5-C6-O8-H18 -177°; N4-C5-Si9-C10 68°", "relative_energy_kcal_per_mol": 0.53}
{"conformer": "3", "shape": "C2-C3-N4-C5 177°; C3-N4-C5-C6 85°; N4-C5-C6-O7 -163°; C5-C6-O8-H18 -3°; N4-C5-Si9-C10 -69°; hydrogen bond O8-H···N4 1.93 Å", "relative_energy_kcal_per_mol": 0.95}
{"conformer": "4", "shape": "C2-C3-N4-C5 -177°; C3-N4-C5-C6 66°; N4-C5-C6-O7 27°; C5-C6-O8-H18 -176°; N4-C5-Si9-C10 68°", "relative_energy_kcal_per_mol": 1.02}
{"conformer": "5", "shape": "C2-C3-N4-C5 -53°; C3-N4-C5-C6 89°; N4-C5-C6-O7 29°; C5-C6-O8-H18 -176°; N4-C5-Si9-C10 -174°", "relative_energy_kcal_per_mol": 1.06}

**CN[C@@]1(NC(=O)c2nccnn2)[C@@H](C)[C@@H](O)[C@@H]1/C=C/C(F)F**

{"conformer": "1", "shape": "C1-N2-C3-N4 52°; N2-C3-N4-C5 56°; C3-N4-C5-O6 -1°; N4-C5-C7-N8 -177°; C13-C15-O16-H35 49°; hydrogen bond O16-H···N2 2.17 Å", "relative_energy_kcal_per_mol": 0.00}
{"conformer": "2", "shape": "C1-N2-C3-N4 60°; N2-C3-N4-C5 60°; C3-N4-C5-O6 1°; N4-C5-C7-N8 180°; C13-C15-O16-H35 50°", "relative_energy_kcal_per_mol": 0.45}
{"conformer": "3", "shape": "C1-N2-C3-N4 -51°; N2-C3-N4-C5 -49°; C3-N4-C5-O6 -10°; N4-C5-C7-N8 175°; C13-C15-O16-H35 -177°", "relative_energy_kcal_per_mol": 0.90}
{"conformer": "4", "shape": "C1-N2-C3-N4 -52°; N2-C3-N4-C5 -54°; C3-N4-C5-O6 1°; N4-C5-C7-N8 1°; C13-C15-O16-H35 179°", "relative_energy_kcal_per_mol": 1.53}
{"conformer": "5", "shape": "C1-N2-C3-N4 57°; N2-C3-N4-C5 60°; C3-N4-C5-O6 7°; N4-C5-C7-N8 -175°; C13-C15-O16-H35 -175°", "relative_energy_kcal_per_mol": 1.86}